## Conformers of O=C(Oc1cccnc1)c1cccnc1, calculated (isolated molecules, atoms numbered as in the SMILES, hydrogens last, machine-learned potential, ±0.1 kcal/mol)

{"conformer": "1", "shape": "O1-C2-O3-C4 -1°; C2-O3-C4-C5 56°; O1-C2-C10-C11 0°", "energy_above_the_lowest_kcal_per_mol": 0.00}
{"conformer": "2", "shape": "O1-C2-O3-C4 0°; C2-O3-C4-C5 56°; O1-C2-C10-C11 -180°", "energy_above_the_lowest_kcal_per_mol": 0.19}
{"conformer": "3", "shape": "O1-C2-O3-C4 -2°; C2-O3-C4-C5 119°; O1-C2-C10-C11 -2°", "energy_above_the_lowest_kcal_per_mol": 0.29}